Calculated bonds broken and formed (isolated molecules, 298.15 K, bond dissociation enthalpies in kcal/mol, from a machine-learned potential, ±0.5 kcal/mol):

CN(C)c1coc(N)n1 + hydrogen chloride, Cl → NCl + CN(C)c1cocn1; broken N-C in CN(C)c1coc(N)n1 114.9, Cl-H in hydrogen chloride, Cl 103.0; formed N-Cl in NCl 61.3, C-H in CN(C)c1cocn1 118.5; ΔH 217.9 - 179.8 = 38.1 kcal/mol

CN(C)c1nc(Br)co1 + methane, C → Cc1nc(Br)co1 + dimethylamine, CNC; broken C-N in CN(C)c1nc(Br)co1 109.5, C-H in methane, C 104.7; formed C-C in Cc1nc(Br)co1 114.7, N-H in dimethylamine, CNC 93.8; ΔH 214.2 - 208.5 = 5.7 kcal/mol

CN(C)c1nc(Cc2ccccc2)co1 + chlorine, ClCl → CN(C)c1nc(Cl)co1 + chloromethylbenzene, ClCc1ccccc1; broken C-C in CN(C)c1nc(Cc2ccccc2)co1 98.9, Cl-Cl in chlorine, ClCl 57.8; formed C-Cl in CN(C)c1nc(Cl)co1 100.5, C-Cl in chloromethylbenzene, ClCc1ccccc1 71.6; ΔH 156.7 - 172.1 = -15.4 kcal/mol

CN(C)c1nc(N)co1 + methane, C → methylamine, CN + CN(C)c1ncco1; broken N-C in CN(C)c1nc(N)co1 109.8, C-H in methane, C 104.7; formed N-C in methylamine, CN 84.2, C-H in CN(C)c1ncco1 118.5; ΔH 214.5 - 202.7 = 11.8 kcal/mol